Isomers (computed, gas phase, 298.15 K)

**C8H14O3S (±0.01 eV)**

isomer: enthalpy above the lowest of these (eV)
CS(=O)(=O)[C@@H]1C[C@H](C2CC2)CO1: 0.000
CS(=O)(=O)[C@@H]1C[C@@H](C2CC2)CO1: 0.004

**C9H10O3 (±0.01 eV)**

C#CCC(=C)CO/C=C/C(=O)O: 0.000
C#CCC(=C)CO/C=C\C(=O)O: 0.184

**C13H17NO2 (±0.011 eV)**

CO/C(Cc1ccc(C)cc1)=N/CC(C)=O: 0.000
CO/C(Cc1ccc(C)cc1)=N\CC(C)=O: 0.185

**C14H21N3O2 (±0.04 eV)**

O=C(O)c1cc(NC[C@@H]2CC[C@H]3CCNC[C@H]32)c[nH]1: 0.000
C[C@@]1(N)CCN[C@@]1(C=O)C(=O)[C@@H]1CCCC[C@H]1C#N: 0.556
O[C@@H]1C[C@H]([C@@H](O)c2ccn[nH]2)[C@H]2C[C@@H]3CCN[C@@H]3[C@H]21: 0.908
C1Cc2[nH]nnc2[C@@H](OC[C@]23CCC[C@H]2OCC3)C1: 1.432
CC(=O)C[C@@H](c1ccccc1NO)[C@H]1CC[C@@H](N)N1: 1.645
CC(=O)[C@@H]1CN[C@@H](CCc2conn2)[C@H]2CCC[C@H]21: 1.967
O/N=C/[C@@H](N[C@@H]1NCCCCCO1)c1ccccc1: 2.437
NCc1cc(CNC2CCCCC2)ccc1[N+](=O)[O-]: 2.984